**Bonds broken and formed, calculated (gas phase, 298.15 K, bond dissociation enthalpies in kJ/mol, ±2 kJ/mol)**

CC(C)c1cccnc1Br + Cl → CC(C)c1c(Cl)ccnc1Br + [H][H]: ΔH 77.5 kJ/mol
  broken: C-H in CC(C)c1cccnc1Br 465.5, Cl-H in Cl 431.1
  formed: C-Cl in CC(C)c1c(Cl)ccnc1Br 383.7, H-H in [H][H] 435.4

OCc1cccc(OCF)c1 + S → OCc1cccc(S)c1 + OCF: ΔH -10.8 kJ/mol
  broken: C-O in OCc1cccc(OCF)c1 411.5, S-H in S 380.5
  formed: C-S in OCc1cccc(S)c1 367.0, O-H in OCF 435.8

C=C(C)C(O)C=CC(=O)S + CCl → C=C(C)C(O)C=CC(=O)SC + Cl: ΔH -35.7 kJ/mol
  broken: S-H in C=C(C)C(O)C=CC(=O)S 370.9, C-Cl in CCl 349.7
  formed: S-C in C=C(C)C(O)C=CC(=O)SC 325.2, H-Cl in Cl 431.1